Reaction thermochemistry, calculated (isolated molecules, 298.15 K, machine-learned potential, ±0.04 eV):

| reaction | type | ΔH (eV) |
| --- | --- | --- |
| CC(C)(C)C(O)C=CC=O + hydrogen chloride (Cl) -> CC(C)(C)C(O)C(Cl)CC=O | addition of hydrogen chloride to the C=C bond | -0.501 |
| CC(C)(C)C=CC(O)c1ccc(C(F)(F)F)cc1 + methane (C) -> CC(C)(C)C=CCO + Cc1ccc(C(F)(F)F)cc1 | exchange of groups with methane | 0.249 |
| CC(C)C=CC(O)[SiH3] + 1,3-butadiene (C=CC=C) -> CC(C)C1CC=CCC1C(O)[SiH3] | Diels-Alder reaction with 1,3-butadiene | -1.530 |
| CC(C)C=CC(O)c1ccc(C(F)(F)F)cc1 + bromine (BrBr) -> CC(C)C(Br)C(Br)C(O)c1ccc(C(F)(F)F)cc1 | addition of bromine to the C=C bond | -1.278 |